Bonds broken and formed, calculated (isolated molecules, 298.15 K, bond dissociation enthalpies in kcal/mol, ±0.6 kcal/mol)

C#CC1=CC(c2ccc(F)cc2)C1 + hydrogen peroxide (OO) → OC1=CC(c2ccc(F)cc2)C1 + hydroxyacetylene (C#CO): ΔH -45.2 kcal/mol
  broken: C-C in C#CC1=CC(c2ccc(F)cc2)C1 141.2, O-O in hydrogen peroxide (OO) 50.1
  formed: C-O in OC1=CC(c2ccc(F)cc2)C1 114.1, C-O in hydroxyacetylene (C#CO) 122.4